# Vibrations, calculated (gas phase, harmonic)

## COc1ccc([C@@H](Cl)CCCl)cc1, C10H12Cl2O

Vibrational wavenumbers, cm⁻¹: 32, 37, 70, 106, 111, 154, 179, 199, 262, 272, 298, 371, 413, 428, 448, 468, 548, 565, 642, 683, 708, 741, 790, 824, 836, 852, 878, 949, 975, 980, 1029, 1038, 1081, 1102, 1130, 1174, 1183, 1196, 1214, 1218, 1234, 1266, 1291, 1320, 1338, 1345, 1376, 1390, 1458, 1478, 1480, 1490, 1507, 1518, 1556, 1631, 1664, 3023, 3046, 3092, 3094, 3106, 3121, 3159, 3161, 3179, 3180, 3207, 3222
Zero-point energy: 126.0 kcal/mol
Entropy at 298.15 K (vibrations below 60 cm^-1 counted as 60): 481.0 J/(mol K)
Rotational constants (GHz): 0.843, 0.348, 0.275

## CO[C@@]1([N+](=O)[O-])SCCC[C@@H]1CN, C7H14N2O3S

Vibrational wavenumbers, cm⁻¹: 55, 71, 94, 102, 139, 170, 183, 210, 223, 243, 281, 283, 333, 357, 369, 387, 437, 441, 527, 560, 653, 688, 723, 802, 822, 841, 866, 881, 936, 958, 991, 1004, 1052, 1062, 1086, 1112, 1123, 1162, 1185, 1189, 1214, 1233, 1244, 1291, 1312, 1334, 1360, 1373, 1381, 1387, 1400, 1442, 1468, 1473, 1486, 1496, 1507, 1515, 1522, 1612, 1662, 3010, 3036, 3039, 3043, 3051, 3060, 3085, 3104, 3111, 3115, 3116, 3166, 3503, 3591
Zero-point energy: 140.6 kcal/mol
Entropy at 298.15 K (vibrations below 60 cm^-1 counted as 60): 482.8 J/(mol K)
Rotational constants (GHz): 0.865, 0.736, 0.549

## CO[C@@]1([N+](=O)[O-])SCCC[C@H]1CN, C7H14N2O3S

Vibrational wavenumbers, cm⁻¹: 50, 83, 98, 114, 142, 152, 176, 195, 208, 242, 266, 290, 317, 352, 367, 373, 419, 445, 521, 573, 645, 690, 710, 802, 832, 848, 854, 887, 916, 952, 995, 1006, 1057, 1079, 1089, 1107, 1130, 1147, 1179, 1199, 1220, 1235, 1256, 1289, 1306, 1327, 1356, 1369, 1381, 1392, 1400, 1440, 1467, 1481, 1485, 1497, 1498, 1509, 1510, 1613, 1666, 3026, 3034, 3036, 3048, 3056, 3080, 3084, 3095, 3100, 3111, 3138, 3166, 3521, 3603
Zero-point energy: 140.5 kcal/mol
Entropy at 298.15 K (vibrations below 60 cm^-1 counted as 60): 484.0 J/(mol K)
Rotational constants (GHz): 0.787, 0.766, 0.538

## CCC[C@@](O)(C#N)c1ccncc1, C10H12N2O

Vibrational wavenumbers, cm⁻¹: 42, 62, 76, 105, 132, 175, 209, 243, 252, 289, 328, 359, 384, 394, 442, 458, 536, 621, 651, 675, 715, 752, 765, 841, 868, 893, 925, 968, 987, 1008, 1008, 1048, 1072, 1091, 1092, 1116, 1146, 1170, 1238, 1245, 1261, 1301, 1319, 1344, 1361, 1365, 1406, 1422, 1442, 1489, 1503, 1510, 1519, 1529, 1610, 1644, 2285, 3036, 3039, 3050, 3075, 3102, 3115, 3124, 3178, 3179, 3201, 3207, 3810
Zero-point energy: 128.4 kcal/mol
Entropy at 298.15 K (vibrations below 60 cm^-1 counted as 60): 466.4 J/(mol K)
Rotational constants (GHz): 1.059, 0.593, 0.524